Bond strengths of CCNC(=O)C(N)S, calculated (isolated molecules, 298.15 K, ±0.02 eV)

| bond | radicals formed | bond dissociation enthalpy (eV) |
| --- | --- | --- |
| C-S | CCNC(=O)[CH]N + sulfanyl radical, [SH] | 2.743 |
| C-N | CCNC(=O)[CH]S + amino radical, [NH2] | 3.317 |
| C-C | CCN[C]=O + N[CH]S | 3.437 |
| C-H | CCNC(=O)[C](N)S + hydrogen atom, [H] | 3.470 |
| C-C | methyl radical, [CH3] + [CH2]NC(=O)C(N)S | 3.616 |
| S-H | CCNC(=O)C(N)[S] + hydrogen atom, [H] | 3.864 |
| C-H | C[CH]NC(=O)C(N)S + hydrogen atom, [H] | 4.014 |
| C-N | ethyl radical, [CH2]C + [NH]C(=O)C(N)S | 4.284 |
| C-N | CC[NH] + NC(S)[C]=O | 4.325 |
| N-H | CCNC(=O)C([NH])S + hydrogen atom, [H] | 4.424 |
| C-H | [CH2]CNC(=O)C(N)S + hydrogen atom, [H] | 4.437 |
| N-H | CC[N]C(=O)C(N)S + hydrogen atom, [H] | 4.768 |